Calculated proton affinities of O=C1CC(Cc2ccccc2)CCN1CO (gas phase, 298.15 K, ±3 kJ/mol):

ion formed: atom; proton affinity (kJ/mol)
OCN1CCC(Cc2ccccc2)CC1=[OH+]: O; 915